Calculated conformers (gas phase, atoms numbered as in the SMILES, hydrogens last, machine-learned potential, ±0.4 kJ/mol):

N#C/C(=C/[C@@H]1CNC[C@@H]1S(N)(=O)=O)c1c(F)ccnc1Cl

conformer  shape                                                                              energy above the lowest (kJ/mol)
1          C3-C4-C5-C6 -137°; C8-C9-S10-N11 -58°; C9-S10-N11-H30 122°; C2-C3-C14-C15 67°      0.00
2          C3-C4-C5-C6 -123°; C8-C9-S10-N11 -176°; C9-S10-N11-H30 -118°; C2-C3-C14-C15 -115°  4.01
3          C3-C4-C5-C6 -132°; C8-C9-S10-N11 173°; C9-S10-N11-H30 -123°; C2-C3-C14-C15 66°     6.06
4          C3-C4-C5-C6 -123°; C8-C9-S10-N11 174°; C9-S10-N11-H30 113°; C2-C3-C14-C15 -113°    6.35
5          C3-C4-C5-C6 -116°; C8-C9-S10-N11 56°; C9-S10-N11-H30 -119°; C2-C3-C14-C15 -68°     8.25

N#C/C(=C/[C@@H]1CNC[C@H]1S(N)(=O)=O)c1c(F)ccnc1Cl

conformer  shape                                                                            energy above the lowest (kJ/mol)
1          C3-C4-C5-C6 -154°; C8-C9-S10-N11 -72°; C9-S10-N11-H30 125°; C2-C3-C14-C15 -108°  0.00
2          C3-C4-C5-C6 -137°; C8-C9-S10-N11 -60°; C9-S10-N11-H30 120°; C2-C3-C14-C15 72°    1.82
3          C3-C4-C5-C6 -120°; C8-C9-S10-N11 -167°; C9-S10-N11-H30 121°; C2-C3-C14-C15 77°   2.95
4          C3-C4-C5-C6 -136°; C8-C9-S10-N11 63°; C9-S10-N11-H30 -114°; C2-C3-C14-C15 69°    4.16
5          C3-C4-C5-C6 -149°; C8-C9-S10-N11 62°; C9-S10-N11-H30 -113°; C2-C3-C14-C15 -110°  7.47

N#C/C(=C\[C@@H]1CNC[C@@H]1S(N)(=O)=O)c1c(F)ccnc1Cl

conformer  shape                                                                            energy above the lowest (kJ/mol)
1          C3-C4-C5-C6 -129°; C8-C9-S10-N11 -176°; C9-S10-N11-H30 111°; C2-C3-C14-C15 119°  0.00
2          C3-C4-C5-C6 -126°; C8-C9-S10-N11 178°; C9-S10-N11-H30 -121°; C2-C3-C14-C15 119°  1.07
3          C3-C4-C5-C6 -124°; C8-C9-S10-N11 174°; C9-S10-N11-H30 112°; C2-C3-C14-C15 -111°  3.16
4          C3-C4-C5-C6 -120°; C8-C9-S10-N11 57°; C9-S10-N11-H30 -118°; C2-C3-C14-C15 120°   4.96
5          C3-C4-C5-C6 -133°; C8-C9-S10-N11 -57°; C9-S10-N11-H30 121°; C2-C3-C14-C15 110°   6.12

N#C/C(=C\[C@@H]1CNC[C@H]1S(N)(=O)=O)c1c(F)ccnc1Cl

conformer  shape                                                                                                          energy above the lowest (kJ/mol)
1          C3-C4-C5-C6 -138°; C8-C9-S10-N11 -175°; C9-S10-N11-H30 125°; C2-C3-C14-C15 118°                                0.00
2          C3-C4-C5-C6 -136°; C8-C9-S10-N11 66°; C9-S10-N11-H30 -129°; C2-C3-C14-C15 56°                                  0.45
3          C3-C4-C5-C6 -136°; C8-C9-S10-N11 -176°; C9-S10-N11-H30 -104°; C2-C3-C14-C15 -55°                               1.01
4          C3-C4-C5-C6 -139°; C8-C9-S10-N11 64°; C9-S10-N11-H30 104°; C2-C3-C14-C15 55°; hydrogen bond N11-H···N1 2.29 Å  7.24
5          C3-C4-C5-C6 54°; C8-C9-S10-N11 -65°; C9-S10-N11-H30 119°; C2-C3-C14-C15 60°                                    10.31

N#C/C(=C/C=N/O)ONc1nnn[nH]1

conformer  shape                                                                                                                         energy above the lowest (kJ/mol)
1          C3-C4-C5-N6 179°; C5-N6-O7-H17 180°; C2-C3-O8-N9 -50°; C3-O8-N9-C10 119°; O8-N9-C10-N11 106°                                  0.00
2          C3-C4-C5-N6 29°; C5-N6-O7-H17 -179°; C2-C3-O8-N9 47°; C3-O8-N9-C10 124°; O8-N9-C10-N11 155°; hydrogen bond N14-H···N6 1.92 Å  4.07
3          C3-C4-C5-N6 180°; C5-N6-O7-H17 179°; C2-C3-O8-N9 -47°; C3-O8-N9-C10 -109°; O8-N9-C10-N11 -122°                                10.14
4          C3-C4-C5-N6 -179°; C5-N6-O7-H17 -179°; C2-C3-O8-N9 45°; C3-O8-N9-C10 111°; O8-N9-C10-N11 122°                                 10.17

N#C/C(=C/C=N\O)ONc1nnn[nH]1

conformer  shape                                                                                                                        energy above the lowest (kJ/mol)
1          C3-C4-C5-N6 180°; C5-N6-O7-H17 180°; C2-C3-O8-N9 -49°; C3-O8-N9-C10 119°; O8-N9-C10-N11 106°                                 0.00
2          C3-C4-C5-N6 178°; C5-N6-O7-H17 180°; C2-C3-O8-N9 43°; C3-O8-N9-C10 113°; O8-N9-C10-N11 128°                                  9.69
3          C3-C4-C5-N6 -179°; C5-N6-O7-H17 -179°; C2-C3-O8-N9 -2°; C3-O8-N9-C10 -124°; O8-N9-C10-N11 -134°                              11.47
4          C3-C4-C5-N6 87°; C5-N6-O7-H17 172°; C2-C3-O8-N9 39°; C3-O8-N9-C10 116°; O8-N9-C10-N11 141°; hydrogen bond N14-H···O7 1.90 Å  14.35
5          C3-C4-C5-N6 -171°; C5-N6-O7-H17 -179°; C2-C3-O8-N9 50°; C3-O8-N9-C10 105°; O8-N9-C10-N11 -8°                                 16.12